# Tautomers (calculated, isolated molecules, 298.15 K, from a machine-learned potential, ±0.7 kcal/mol)

tautomer A	tautomer B	ΔH (A to B) (kcal/mol)	ΔG (A to B) (kcal/mol)
[O-][N+](O)=C(S)N=C(O)c1ccccc1	O=C(NC(S)[N+](=O)[O-])c1ccccc1	-13.3	-13.9
O=[N+]([O-])C(S)N=C(O)c1ccccc1	O=C(NC(S)[N+](=O)[O-])c1ccccc1	-11.7	-12.5
O=C(NC(S)=[N+]([O-])O)c1ccccc1	O=C(NC(S)[N+](=O)[O-])c1ccccc1	-10.7	-10.8
OC(=NC(S)c1ccccc1)c1ccccc1	O=C(NC(S)c1ccccc1)c1ccccc1	-12.7	-13.3
[O-][N+](O)=C(N=C(O)c1ccccc1)C(F)(F)F	O=C(NC([N+](=O)[O-])C(F)(F)F)c1ccccc1	-18.6	-19.4
O=C(NC(=[N+]([O-])O)C(F)(F)F)c1ccccc1	O=C(NC([N+](=O)[O-])C(F)(F)F)c1ccccc1	-16.8	-17.7
O=[N+]([O-])C(N=C(O)c1ccccc1)C(F)(F)F	O=C(NC([N+](=O)[O-])C(F)(F)F)c1ccccc1	-12.1	-13.0
OCCN=C(O)c1ccccc1	O=C(NCCO)c1ccccc1	-12.2	-12.3
OC(=NCCc1ccccc1)c1ccccc1	O=C(NCCc1ccccc1)c1ccccc1	-13.2	-13.8
OC(=NCCl)c1ccccc1	O=C(NCCl)c1ccccc1	-11.8	-12.1